Calculated conformers of CO[C@H]1O[C@@H](B(O)O)[C@@H](C(C)(C)C)O1 (gas phase, atoms numbered as in the SMILES, hydrogens last, from a machine-learned potential, ±0.4 kJ/mol)

conformer: shape | relative energy (kJ/mol)
1: C1-O2-C3-O4 179°; O4-C5-B6-O7 29°; C5-B6-O7-H20 4°; C5-B6-O8-H21 178°; C5-C9-C10-C11 62°; hydrogen bond O7-H···O2 1.82 Å | 0.00
2: C1-O2-C3-O4 73°; O4-C5-B6-O7 -143°; C5-B6-O7-H20 179°; C5-B6-O8-H21 5°; C5-C9-C10-C11 63°; hydrogen bond O8-H···O2 1.82 Å | 0.49
3: C1-O2-C3-O4 72°; O4-C5-B6-O7 -142°; C5-B6-O7-H20 2°; C5-B6-O8-H21 3°; C5-C9-C10-C11 -61°; hydrogen bond O8-H···O2 1.83 Å | 15.64
4: C1-O2-C3-O4 -61°; O4-C5-B6-O7 -151°; C5-B6-O7-H20 -1°; C5-B6-O8-H21 -176°; C5-C9-C10-C11 -67° | 34.13